Computed geometry and vibrations of CC(=O)NC[Si@@](C)(CNN)c1ccccc1C(=O)OC(F)(F)F, C13H18F3N3O3Si (gas phase, Å, at the energy minimum)

41
CC(=O)NC[Si@@](C)(CNN)c1ccccc1C(=O)OC(F)(F)F C13H18F3N3O3Si
H 2.3137 3.7026 -0.3972
H -2.3197 0.8973 0.8842
C 1.1416 1.9634 0.0509
C 0.7647 1.7367 -1.3607
H 2.3907 -2.4825 -2.0269
F 2.5291 2.6863 -4.1711
C -2.1247 -0.0044 0.3019
H 0.7704 -1.6459 2.5509
O 1.7097 2.2622 -2.2245
H 2.4688 -0.7875 -0.2350
H -3.7281 -4.0468 1.2618
C 0.9632 1.3753 2.3554
H -0.6560 -2.5294 2.0053
C -2.9651 -2.2944 0.3453
C 1.9332 3.0604 0.3831
H -0.0312 -1.3097 -1.6704
C 1.7303 2.4855 2.7022
H 1.9520 2.6812 3.7422
O -1.9342 -2.6931 -0.1853
F 0.3966 2.7875 -3.9527
H 0.6543 -2.4516 -0.5283
H -0.8400 -1.0906 3.0114
H -2.2299 0.2615 -0.7503
H 0.6213 0.7197 3.1447
H 2.8240 4.1862 1.9764
F 1.3895 0.8804 -3.9511
C -0.2579 -1.5353 2.2025
C 0.6361 1.0828 1.0268
O -0.2543 1.2372 -1.7411
C 1.4873 2.1448 -3.5637
C 0.5845 -1.3828 -0.7726
C -4.1077 -3.2212 0.6649
N 1.8879 -0.7879 -1.0630
N 2.6293 -1.4939 -2.0611
C 2.2206 3.3288 1.7155
H -4.0093 -0.6962 1.0316
H -4.4900 -3.6326 -0.2668
H -4.9179 -2.7309 1.2000
H 2.3102 -1.1502 -2.9579
N -3.1176 -0.9994 0.6858
Si -0.3256 -0.5135 0.6371

Frequencies (harmonic, cm-1): 34, 39, 45, 53, 65, 72, 78, 82, 88, 96, 106, 136, 161, 165, 180, 190, 198, 205, 211, 218, 238, 246, 265, 300, 331, 362, 376, 398, 410, 414, 448, 453, 471, 485, 525, 572, 625, 633, 641, 654, 661, 677, 706, 718, 724, 734, 746, 754, 801, 806, 810, 849, 865, 874, 899, 905, 940, 970, 980, 1011, 1013, 1058, 1062, 1072, 1081, 1112, 1120, 1146, 1153, 1182, 1216, 1227, 1250, 1260, 1267, 1277, 1280, 1288, 1289, 1303, 1313, 1328, 1337, 1408, 1461, 1464, 1469, 1470, 1478, 1481, 1494, 1506, 1513, 1567, 1610, 1635, 1683, 1721, 1820, 2976, 3028, 3051, 3058, 3080, 3104, 3105, 3130, 3143, 3147, 3179, 3192, 3202, 3216, 3423, 3514, 3551, 3652
Zero-point energy: 824.6 kJ/mol
Entropy at 298.15 K (vibrations below 60 cm^-1 counted as 60): 701.1 J/(mol K)
Rotational constants (GHz): 0.323, 0.172, 0.138